Geometry, computed (isolated molecules, Å, at the energy minimum)

CSc1ccc(N(CCCO)[C@H]2C[C@@H]3CCO[C@@H]32)cc1, C16H23NO2S:

43
CSc1ccc(N(CCCO)[C@H]2C[C@@H]3CCO[C@@H]32)cc1 C16H23NO2S
C 0.60 3.53 -1.62
H 1.84 -2.39 5.09
N -0.14 0.91 -0.28
O 1.14 2.43 -2.32
C -1.67 0.28 -2.22
H 0.98 1.66 -1.75
C -1.30 -1.14 -2.69
H -1.20 4.16 -0.65
H -1.45 2.93 -1.87
H -1.78 2.04 0.44
H 3.51 -2.87 5.45
C -0.78 3.24 -1.06
C -1.12 -0.02 -0.80
C -0.76 2.22 0.07
C -0.58 -1.38 -1.33
H -2.80 -3.66 -1.10
H -0.46 -1.38 1.21
H -2.10 -3.04 -3.32
H -0.19 2.63 0.89
H -1.93 -0.19 -0.08
H 0.50 -1.47 -1.32
C 0.67 0.40 0.78
C 2.65 0.68 2.14
C 1.82 1.12 1.13
C 1.25 -1.23 2.47
O -1.15 -2.53 -0.74
H -1.08 1.04 -2.74
H 1.00 -2.16 2.97
H -2.73 0.55 -2.28
H -3.35 -1.81 -3.07
H 3.53 1.26 2.40
H 0.56 4.36 -2.33
S 3.51 -0.97 4.09
H 1.26 3.84 -0.80
H 2.80 -3.27 3.87
C -2.40 -2.19 -2.70
H -0.68 -1.18 -3.58
C 2.38 -0.51 2.83
H 2.07 2.03 0.59
C -2.48 -2.63 -1.24
C 2.83 -2.53 4.67
H -3.15 -1.98 -0.67
C 0.40 -0.78 1.46

Rotational constants (GHz): 0.423, 0.194, 0.143

CSc1ccc(N)nc1/C=C\N1CC[C@]23C[C@H]2CC[C@H](C(F)F)[C@H]13, C18H23F2N3S:

47
CSc1ccc(N)nc1/C=C\N1CC[C@]23C[C@H]2CC[C@H](C(F)F)[C@H]13 C18H23F2N3S
N -0.66 -0.63 2.08
H 0.87 2.50 -3.93
H -0.17 -3.36 0.28
C -0.82 -0.23 3.34
H 2.80 0.56 -1.26
C 1.36 2.64 -2.97
C 1.15 0.49 0.13
H 1.67 -0.26 0.73
S 0.68 -4.41 2.60
C -0.04 -1.52 -0.67
C 0.16 0.47 -2.08
H 2.28 -3.49 1.04
C -0.08 -2.32 4.19
H -1.19 1.18 -3.58
C 0.11 -2.76 2.88
H -1.70 1.45 2.69
C 0.49 3.06 -1.81
C 2.33 -4.08 1.96
N -1.25 1.08 3.51
H -1.70 1.73 -0.63
H 0.97 3.70 -1.09
C -0.55 -1.05 4.44
F -3.40 0.06 -3.04
H 0.16 -2.99 5.01
H 0.64 1.17 0.82
H -2.37 -0.75 -1.55
C -1.25 0.86 -2.53
C -0.11 -2.29 0.44
H 0.59 -0.22 -2.82
F -1.73 -1.30 -3.36
C 2.06 1.24 -0.83
C -0.20 -1.87 1.83
H -1.76 1.26 4.36
N 0.19 -0.17 -0.76
H -1.23 3.60 -3.00
C -1.79 2.00 -1.68
H 2.36 3.05 -3.04
C 1.07 1.67 -1.89
H -0.69 -0.69 5.45
H 2.78 -5.05 1.73
H 2.58 2.08 -0.37
C -2.20 -0.32 -2.53
C -1.00 3.27 -1.98
H -0.17 -2.01 -1.62
H -1.33 4.07 -1.31
H -2.85 2.16 -1.89
H 2.94 -3.57 2.70

Rotational constants (GHz): 0.341, 0.134, 0.125

CSc1ccc(/N=C/c2cc(CC(=O)c3nnn[nH]3)cnn2)nn1, C13H11N9OS:

35
CSc1ccc(/N=C/c2cc(CC(=O)c3nnn[nH]3)cnn2)nn1 C13H11N9OS
C 2.30 -1.01 -3.69
H 4.21 -3.08 -3.36
N 1.67 2.08 0.15
C -3.81 -0.54 3.71
N -3.22 0.64 3.55
N 4.59 -0.01 -3.89
H 0.62 0.20 -4.13
C -2.07 -0.18 1.74
H -0.09 1.42 1.82
C 0.74 1.19 -0.19
C 2.56 1.88 -1.96
C -2.68 -1.44 1.83
C 1.61 0.95 -2.37
C -3.57 -1.63 2.85
C 3.78 -1.03 -3.70
H 2.19 0.99 -4.43
C 1.64 0.35 -3.76
H -4.09 -2.57 3.00
N 4.51 -2.13 -3.53
N 2.59 2.43 -0.75
H -5.59 0.82 6.62
C 0.66 0.59 -1.45
N 5.85 -0.53 -3.83
H -2.44 -2.21 1.11
O 1.69 -2.05 -3.58
H -5.22 1.63 5.07
H 3.35 2.20 -2.63
H -0.13 -0.13 -1.65
C -0.22 0.89 0.88
N -2.35 0.82 2.56
N 5.80 -1.81 -3.61
H -3.90 1.10 6.13
C -4.90 0.87 5.78
S -4.94 -0.76 5.03
N -1.16 0.03 0.69

Rotational constants (GHz): 0.642, 0.067, 0.063

CSc1ccc(/N=C\c2cc(CC(=O)c3nnn[nH]3)cnn2)nn1, C13H11N9OS:

35
CSc1ccc(/N=C\c2cc(CC(=O)c3nnn[nH]3)cnn2)nn1 C13H11N9OS
N 1.67 2.17 2.32
H 0.99 0.15 3.89
C -2.81 0.74 -0.58
C 2.58 -3.23 -0.90
C 1.03 3.09 1.71
C -1.81 1.86 -0.43
H 0.90 -2.25 3.12
H -0.89 1.11 1.37
N -0.89 3.94 -1.22
H 2.16 -2.60 -1.67
H -3.30 0.80 -1.55
H -2.38 2.94 -2.21
H 3.54 -2.83 -0.58
N 1.87 0.54 0.67
C -0.01 2.95 0.66
C -1.73 2.91 -1.34
C 1.55 0.83 1.92
N -0.28 -2.38 -2.98
C 1.50 -1.69 1.11
N -0.64 -2.17 -1.71
O -1.90 -1.14 0.61
S 1.48 -3.35 0.53
C 1.20 -0.14 2.87
N 1.85 -0.74 0.26
C -1.47 -1.12 -1.68
H -3.55 0.78 0.22
C -2.07 -0.57 -0.45
N -0.03 3.96 -0.21
C 1.16 -1.44 2.45
N -1.65 -0.68 -2.91
H 1.26 4.12 1.98
H -0.25 -2.70 -0.94
C -0.91 1.89 0.62
H 2.70 -4.25 -1.26
N -0.90 -1.49 -3.70

Rotational constants (GHz): 0.297, 0.229, 0.155

CSc1ccc(/N=N/[C@H]2CN[C@H]3CCCOC[C@H]23)cc1, C15H21N3OS:

41
CSc1ccc(/N=N/[C@H]2CN[C@H]3CCCOC[C@H]23)cc1 C15H21N3OS
C -1.63 -2.46 -1.99
N -0.11 -0.74 -1.36
C 1.45 2.28 -1.34
H -2.39 0.41 -0.36
C 2.21 2.47 0.82
S -5.63 -2.98 -1.53
H 2.75 -0.96 1.11
H 3.87 2.85 3.15
H 0.43 3.18 0.15
C 1.92 2.95 2.23
H 2.40 2.45 -1.86
H 2.53 2.65 4.27
H -5.10 -4.38 -3.42
N 0.03 0.37 -0.81
H -6.47 -4.95 -2.45
C -2.54 -0.55 -0.83
H 3.80 0.07 0.13
N 1.39 3.16 -0.18
H 0.90 2.66 2.48
H 3.26 2.66 0.57
H 2.03 0.15 -1.42
C -3.99 -2.37 -1.51
H 1.07 0.72 1.29
C -5.47 -4.54 -2.41
C -1.45 -1.23 -1.38
H -0.77 -2.96 -2.40
H -3.01 -4.00 -2.53
C 1.42 0.83 -0.82
C -2.89 -3.04 -2.06
C 3.10 0.07 0.96
C 2.89 2.39 3.27
O 3.85 0.51 2.07
H 1.96 4.04 2.25
C 3.10 0.88 3.22
H 3.68 0.57 4.08
C -3.80 -1.12 -0.90
H 0.64 2.49 -2.04
H 2.14 0.34 3.25
H -4.83 -5.23 -1.87
C 1.91 0.97 0.63
H -4.65 -0.60 -0.48

Rotational constants (GHz): 0.794, 0.103, 0.102

CSc1ccc(/N=N/[C@H]2CN[C@@H]3CCCOC[C@H]32)cc1, C15H21N3OS:

41
CSc1ccc(/N=N/[C@H]2CN[C@@H]3CCCOC[C@H]32)cc1 C15H21N3OS
C 1.10 -0.35 -1.93
H 2.73 -1.18 -4.59
H -3.22 -1.17 -0.65
H -1.07 -2.07 -0.11
H 0.83 3.77 2.71
H -0.02 2.39 7.25
C -0.12 -1.26 -1.92
C 0.22 1.85 2.00
C -0.11 0.54 2.35
C 1.81 -1.32 -4.02
C 0.99 2.76 7.05
H 0.83 0.65 -1.59
H 0.19 2.15 0.96
C -0.68 -1.89 -4.32
C -1.03 -1.14 -0.66
H -1.01 0.03 -3.39
N -2.35 -1.41 -2.57
H 1.25 3.49 7.80
H -0.64 -2.93 -3.98
H -0.32 -0.87 3.93
N -0.49 -0.47 1.42
S 1.06 3.62 5.48
H -1.48 -1.83 -5.06
H -2.48 0.31 -1.30
C 0.58 2.75 2.98
H 1.70 1.93 7.09
O 1.65 -0.16 -3.22
H 0.30 0.73 5.70
H 0.52 -0.55 -5.50
H 1.95 -2.21 -3.39
H 0.90 -2.24 -5.72
H 0.22 -2.30 -1.96
C -2.40 -0.78 -1.25
C -0.06 0.15 3.68
H 1.87 -0.74 -1.25
C -1.05 -1.04 -3.11
C 0.29 1.06 4.67
H -3.11 -1.10 -3.16
N -0.61 -0.07 0.24
C 0.61 2.37 4.33
C 0.64 -1.49 -4.98

Rotational constants (GHz): 0.908, 0.104, 0.098